# Geometry (computed, isolated molecules, Å, at the energy minimum)

## c1nc2c([nH]1)CCCC2, C7H10N2

Rotational constants (GHz): 3.362, 1.546, 1.107

19
C7H10N2
H 0.68 -2.52 1.62
H 0.09 2.36 0.27
H -0.11 -1.74 -1.37
C -0.64 1.56 0.09
H -1.62 1.98 0.34
C -0.59 1.12 -1.37
C -0.34 0.39 0.96
H -0.20 -1.30 3.65
H 0.71 0.07 -2.74
N -0.58 0.31 2.32
C -0.17 -0.89 2.66
N 0.31 -1.59 1.60
H -0.60 2.00 -2.02
C 0.60 -1.06 -0.91
H 1.58 -1.55 -0.95
H -1.49 0.54 -1.60
C 0.21 -0.77 0.50
H 1.53 0.82 -1.38
C 0.64 0.27 -1.67

## ONc1nnoc1Br, C2H2BrN3O2

Rotational constants (GHz): 1.991, 1.161, 0.766

10
C2H2BrN3O2
N -1.98 1.24 0.53
C -0.63 -0.44 1.00
H 1.74 -1.34 -1.42
N -0.95 1.38 -0.17
O 1.09 -0.66 -1.65
H 1.43 1.14 -0.96
O -1.82 0.03 1.32
C -0.05 0.37 0.07
Br -0.02 -1.98 1.80
N 1.20 0.25 -0.54